## Calculated bond lengths and angles (gas phase, atoms numbered as in the SMILES, hydrogens last)

### C=C(C)CSC(=O)CCC

bond	length (Å)
C1=C2	1.335
C2-C3	1.498
C2-C4	1.500
C4-S5	1.814
S5-C6	1.773
C6=O7	1.207
C6-C8	1.513
C8-C9	1.525
C9-C10	1.522
C1-H11	1.081
C1-H12	1.082
C3-H13	1.090
C3-H14	1.091
C3-H15	1.088
C4-H16	1.091
C4-H17	1.087
C8-H18	1.092
C8-H19	1.091
C9-H20	1.090
C9-H21	1.090
C10-H22	1.090
C10-H23	1.090
C10-H24	1.089

angle	value (degrees)
C1-C2-C3	122.9
C1-C2-C4	120.5
C3-C2-C4	116.7
C2-C4-S5	112.7
C4-S5-C6	100.7
S5-C6-O7	123.6
S5-C6-C8	113.0
O7-C6-C8	123.3
C6-C8-C9	111.6
C8-C9-C10	112.2

### O=C(O)/C=C\C(F)(F)F

bond	length (Å)
O1=C2	1.200
C2-O3	1.349
C2-C4	1.483
C4=C5	1.333
C5-C6	1.507
C6-F7	1.330
C6-F8	1.343
C6-F9	1.330
O3-H10	0.966
C4-H11	1.080
C5-H12	1.080

angle	value (degrees)
O1-C2-O3	123.4
O1-C2-C4	126.7
O3-C2-C4	109.9
C2-C4-C5	125.6
C4-C5-C6	127.5
C5-C6-F7	112.8
C5-C6-F8	108.5
C5-C6-F9	112.8
F7-C6-F8	107.0
F7-C6-F9	108.5
F8-C6-F9	107.0

### COCCC(=O)O/N=C/C1CCC1

bond	length (Å)
C1-O2	1.409
O2-C3	1.410
C3-C4	1.511
C4-C5	1.504
C5=O6	1.195
C5-O7	1.366
O7-N8	1.421
N8=C9	1.274
C9-C10	1.480
C10-C11	1.550
C11-C12	1.543
C12-C13	1.543
C13-C10	1.550
C1-H14	1.094
C1-H15	1.086
C1-H16	1.094
C3-H17	1.094
C3-H18	1.095
C4-H19	1.090
C4-H20	1.089
C9-H21	1.089
C10-H22	1.089
C11-H23	1.087
C11-H24	1.090
C12-H25	1.089
C12-H26	1.087
C13-H27	1.090
C13-H28	1.087

angle	value (degrees)
C1-O2-C3	111.3
O2-C3-C4	107.4
C3-C4-C5	111.4
C4-C5-O6	126.1
C4-C5-O7	108.8
O6-C5-O7	125.1
C5-O7-N8	112.6
O7-N8-C9	108.7
N8-C9-C10	119.5
C9-C10-C11	118.0
C9-C10-C13	118.2
C11-C10-C13	87.6
C10-C11-C12	88.2
C11-C12-C13	88.1

### C=C(O)CC(N)=O

bond	length (Å)
C1=C2	1.334
C2-O3	1.355
C2-C4	1.506
C4-C5	1.514
C5-N6	1.349
C5=O7	1.224
C1-H8	1.079
C1-H9	1.078
O3-H10	0.972
C4-H11	1.093
C4-H12	1.087
N6-H13	1.004
N6-H14	1.001

angle	value (degrees)
C1-C2-O3	121.4
C1-C2-C4	122.8
O3-C2-C4	115.7
C2-C4-C5	111.4
C4-C5-N6	116.7
C4-C5-O7	121.2
N6-C5-O7	122.2

### CP(C)N1[C@@H](C#N)S[C@H](Sc2nc(F)ns2)[C@@H]2[C@@H](C#N)C[C@@H]21

bond	length (Å)
C1-P2	1.834
P2-C3	1.828
P2-N4	1.729
N4-C5	1.443
C5-C6	1.476
C6#N7	1.158
C5-S8	1.822
S8-C9	1.810
C9-S10	1.811
S10-C11	1.740
C11:N12	1.310
N12:C13	1.355
C13-F14	1.310
C13:N15	1.299
N15:S16	1.651
C9-C17	1.514
C17-C18	1.548
C18-C19	1.454
C19#N20	1.157
C18-C21	1.549
C21-C22	1.544
C22-N4	1.462
S16:C11	1.721
C22-C17	1.559
C1-H23	1.091
C1-H24	1.091
C1-H25	1.089
C3-H26	1.088
C3-H27	1.091
C3-H28	1.090
C5-H29	1.089
C9-H30	1.091
C17-H31	1.091
C18-H32	1.089
C21-H33	1.088
C21-H34	1.085
C22-H35	1.093

angle	value (degrees)
C1-P2-C3	99.2
C1-P2-N4	104.2
C3-P2-N4	100.5
P2-N4-C5	120.5
P2-N4-C22	115.1
C5-N4-C22	114.9
N4-C5-C6	112.1
N4-C5-S8	111.8
C6-C5-S8	109.8
C5-C6-N7	174.9
C5-S8-C9	95.1
S8-C9-S10	108.9
S8-C9-C17	112.5
S10-C9-C17	108.7